Calculated bond dissociation enthalpies of CSCC(=O)C=[N+]=[N-] (isolated molecules, 298.15 K, machine-learned potential, ±0.02 eV)

bond  radicals formed                                bond dissociation enthalpy (eV)
C-S   [CH3] (methyl radical) + [N-]=[N+]=CC(=O)C[S]  3.243
C-S   C[S] + [CH2]C(=O)C=[N+]=[N-]                   2.956
C-C   [CH2]SC + [N-]=[N+]=C[C]=O                     3.304
C-C   CSC[C]=O + [CH]=[N+]=[N-]                      3.885
C-H   [CH2]SCC(=O)C=[N+]=[N-] + [H] (hydrogen atom)  4.097
C-H   CS[CH]C(=O)C=[N+]=[N-] + [H] (hydrogen atom)   3.689
C-H   CSCC(=O)[C]=[N+]=[N-] + [H] (hydrogen atom)    4.541